**Conformers, computed (isolated molecules, atoms numbered as in the SMILES, hydrogens last, ±0.1 kcal/mol)**

N#CSc1c(N)c(F)c(N)c(F)c1CN

conformer: shape | energy above the lowest (kcal/mol)
1: C2-S3-C4-C5 101°; C4-C5-N6-H16 -25°; C7-C9-N10-H18 -23°; C11-C13-C14-N15 -84°; C13-C14-N15-H22 -60° | 0.00
2: C2-S3-C4-C5 91°; C4-C5-N6-H16 -24°; C7-C9-N10-H18 160°; C11-C13-C14-N15 97°; C13-C14-N15-H22 72° | 1.48
3: C2-S3-C4-C5 88°; C4-C5-N6-H16 23°; C7-C9-N10-H18 23°; C11-C13-C14-N15 97°; C13-C14-N15-H22 73° | 1.67

CC1CCN(CN)CC1

1: C4-N5-C6-N7 -70°; N5-C6-N7-H20 71°; C1 on C2 equatorial; C6 on N5 equatorial | 0.00
2: C4-N5-C6-N7 63°; N5-C6-N7-H20 -60°; C1 on C2 equatorial; C6 on N5 equatorial | 0.21
3: C4-N5-C6-N7 169°; N5-C6-N7-H20 -69°; C1 on C2 equatorial; C6 on N5 equatorial | 0.59

N#Cc1ccc(CCCCF)cc1

1: C5-C6-C7-C8 -105°; C6-C7-C8-C9 63°; C7-C8-C9-C10 178°; C8-C9-C10-F11 -62° | 0.00
2: C5-C6-C7-C8 103°; C6-C7-C8-C9 -63°; C7-C8-C9-C10 -70°; C8-C9-C10-F11 70° | 0.18
3: C5-C6-C7-C8 85°; C6-C7-C8-C9 180°; C7-C8-C9-C10 178°; C8-C9-C10-F11 -63° | 0.21
4: C5-C6-C7-C8 103°; C6-C7-C8-C9 -64°; C7-C8-C9-C10 -180°; C8-C9-C10-F11 179° | 0.67
5: C5-C6-C7-C8 90°; C6-C7-C8-C9 -177°; C7-C8-C9-C10 -69°; C8-C9-C10-F11 70° | 0.94